A distorted molecule, calculated positions (Å) and forces (eV/Å, ±0.009). Atoms in the order of the SMILES, hydrogens last

Nc1ccc([C@@H](N)CB(O)O)cc1

Energy above the relaxed shape: 0.711 eV

atom,x (Å),y (Å),z (Å),Fx (eV/Å),Fy (eV/Å),Fz (eV/Å)
N1,2.466,2.434,-3.004,-1.136,-0.247,1.472
C2,1.783,1.644,-2.048,-0.674,1.262,-0.496
C3,2.484,1.002,-1.061,-1.033,-0.967,0.565
C4,1.762,0.302,-0.074,3.463,-0.776,0.936
C5,0.428,0.256,-0.011,-2.366,-0.275,0.382
C6,-0.312,-0.505,1.090,-0.277,0.542,-0.943
N7,-1.002,0.378,2.026,1.819,1.748,1.624
C8,-1.352,-1.492,0.576,0.512,-0.855,-2.557
B9,-2.032,-2.379,1.660,0.189,1.593,2.068
O10,-2.445,-3.615,1.378,-0.341,-0.886,-0.331
O11,-2.182,-1.872,2.959,-1.963,-6.103,-1.395
C12,-0.285,0.965,-0.972,0.121,0.573,-1.140
C13,0.356,1.663,-1.992,1.310,-0.627,0.823
H14,1.937,2.563,-3.824,-0.363,0.175,-1.034
H15,3.380,2.118,-3.174,1.110,-0.330,-0.387
H16,3.543,0.932,-1.091,0.711,0.136,0.060
H17,2.354,-0.270,0.697,-0.617,0.673,-0.868
H18,0.439,-1.041,1.631,0.438,-0.376,0.567
H19,-0.302,1.077,2.438,-1.204,-1.447,-0.680
H20,-1.640,0.986,1.548,-0.458,0.102,-0.507
H21,-2.141,-0.938,-0.001,0.559,-0.382,0.449
H22,-0.868,-2.196,-0.215,-0.740,1.190,1.220
H23,-2.869,-4.025,2.131,-0.060,-0.083,0.139
H24,-1.885,-1.040,3.000,1.857,5.180,0.237
H25,-1.356,0.963,-0.985,-0.472,-0.022,0.146
H26,-0.181,2.222,-2.724,-0.386,0.205,-0.348